Calculated vibrations (isolated molecules, harmonic):

C/C=N\CCC(C)=O, C6H11NO

Harmonic vibrations (cm^-1): 41, 78, 96, 117, 136, 210, 294, 330, 379, 471, 512, 578, 637, 765, 807, 831, 923, 960, 976, 1032, 1071, 1084, 1090, 1138, 1202, 1240, 1267, 1373, 1387, 1394, 1410, 1427, 1450, 1474, 1485, 1487, 1494, 1513, 1711, 1773, 3033, 3043, 3044, 3048, 3088, 3098, 3102, 3114, 3118, 3144, 3164
Zero-point energy: 102.4 kcal/mol
Entropy at 298.15 K (vibrations below 60 cm^-1 counted as 60): 402.6 J/(mol K)
Rotational constants (GHz): 3.565, 1.281, 1.112

C/C=N\CF, C3H6FN

Harmonic vibrations (cm^-1): 71, 130, 240, 395, 420, 722, 812, 902, 998, 1061, 1081, 1110, 1130, 1302, 1400, 1418, 1446, 1489, 1497, 1502, 1746, 3060, 3069, 3105, 3122, 3140, 3148
Zero-point energy: 56.5 kcal/mol
Entropy at 298.15 K (vibrations below 60 cm^-1 counted as 60): 318.6 J/(mol K)
Rotational constants (GHz): 8.231, 4.550, 3.041

C/C=N/CN(C)C, C5H12N2

Harmonic vibrations (cm^-1): 63, 99, 149, 197, 238, 258, 284, 306, 395, 433, 518, 600, 844, 878, 923, 1042, 1046, 1074, 1087, 1096, 1122, 1163, 1192, 1226, 1328, 1361, 1378, 1396, 1417, 1441, 1467, 1483, 1487, 1488, 1493, 1501, 1512, 1527, 1730, 2973, 2979, 2983, 2993, 3040, 3072, 3078, 3079, 3103, 3116, 3119, 3153
Zero-point energy: 107.1 kcal/mol
Entropy at 298.15 K (vibrations below 60 cm^-1 counted as 60): 380.1 J/(mol K)
Rotational constants (GHz): 5.375, 1.360, 1.293

C/C=N/COC(C)=O, C5H9NO2

Harmonic vibrations (cm^-1): 56, 65, 91, 109, 192, 215, 255, 341, 402, 496, 567, 615, 680, 848, 890, 923, 1007, 1073, 1077, 1098, 1099, 1123, 1192, 1271, 1309, 1388, 1405, 1418, 1438, 1481, 1482, 1488, 1488, 1507, 1730, 1801, 3030, 3033, 3043, 3067, 3107, 3137, 3143, 3157, 3182
Zero-point energy: 87.9 kcal/mol
Entropy at 298.15 K (vibrations below 60 cm^-1 counted as 60): 399.6 J/(mol K)
Rotational constants (GHz): 4.276, 1.131, 1.015